Conformers, calculated (gas phase, atoms numbered as in the SMILES, hydrogens last, from a machine-learned potential, ±0.1 kcal/mol)

O=C(/C=C/CCO)CBr

conformer: shape | energy above the lowest (kcal/mol)
1: O1-C2-C3-C4 2°; C3-C4-C5-C6 -105°; C4-C5-C6-O7 66°; C5-C6-O7-H16 -58°; O1-C2-C8-Br9 -120° | 0.00
2: O1-C2-C3-C4 -174°; C3-C4-C5-C6 109°; C4-C5-C6-O7 -64°; C5-C6-O7-H16 61°; O1-C2-C8-Br9 -109° | 0.04
3: O1-C2-C3-C4 -5°; C3-C4-C5-C6 -111°; C4-C5-C6-O7 66°; C5-C6-O7-H16 -60°; O1-C2-C8-Br9 120° | 0.26
4: O1-C2-C3-C4 -177°; C3-C4-C5-C6 125°; C4-C5-C6-O7 63°; C5-C6-O7-H16 -173°; O1-C2-C8-Br9 -106° | 0.58
5: O1-C2-C3-C4 0°; C3-C4-C5-C6 -122°; C4-C5-C6-O7 -63°; C5-C6-O7-H16 174°; O1-C2-C8-Br9 -118° | 0.97

O=C(/C=C\CCO)CBr

1: O1-C2-C3-C4 24°; C3-C4-C5-C6 -97°; C4-C5-C6-O7 58°; C5-C6-O7-H16 34°; O1-C2-C8-Br9 -119°; hydrogen bond O7-H···O1 1.99 Å | 0.00
2: O1-C2-C3-C4 25°; C3-C4-C5-C6 -96°; C4-C5-C6-O7 59°; C5-C6-O7-H16 33°; O1-C2-C8-Br9 111°; hydrogen bond O7-H···O1 2.00 Å | 0.31
3: O1-C2-C3-C4 10°; C3-C4-C5-C6 -83°; C4-C5-C6-O7 179°; C5-C6-O7-H16 -69°; O1-C2-C8-Br9 113° | 1.81
4: O1-C2-C3-C4 16°; C3-C4-C5-C6 -94°; C4-C5-C6-O7 -61°; C5-C6-O7-H16 177°; O1-C2-C8-Br9 -120° | 1.87
5: O1-C2-C3-C4 15°; C3-C4-C5-C6 -90°; C4-C5-C6-O7 -62°; C5-C6-O7-H16 176°; O1-C2-C8-Br9 113° | 1.89

C[Si](C)(C)CS(=O)(=O)[C@]1(Cl)CCS[C@H]1NC(=O)c1cnns1

1: C1-Si2-C5-S6 -52°; Si2-C5-S6-O7 -63°; C5-S6-C9-Cl10 -62°; S13-C14-N15-C16 -120°; C14-N15-C16-O17 -8° | 0.00
2: C1-Si2-C5-S6 -76°; Si2-C5-S6-O7 -78°; C5-S6-C9-Cl10 -174°; S13-C14-N15-C16 -137°; C14-N15-C16-O17 11° | 0.68
3: C1-Si2-C5-S6 -45°; Si2-C5-S6-O7 -58°; C5-S6-C9-Cl10 -172°; S13-C14-N15-C16 -135°; C14-N15-C16-O17 12° | 1.37
4: C1-Si2-C5-S6 170°; Si2-C5-S6-O7 -68°; C5-S6-C9-Cl10 -52°; S13-C14-N15-C16 -148°; C14-N15-C16-O17 3° | 1.79
5: C1-Si2-C5-S6 163°; Si2-C5-S6-O7 -77°; C5-S6-C9-Cl10 57°; S13-C14-N15-C16 -123°; C14-N15-C16-O17 7° | 2.21